Bonds broken and formed, computed (gas phase, 298.15 K, bond dissociation enthalpies in kJ/mol, ±2 kJ/mol):

CC(=O)CC1CCC(=O)N1 + S (hydrogen sulfide) → O=C1CCC(S)N1 + CC(C)=O (acetone)
Broken: C-C in CC(=O)CC1CCC(=O)N1 334.6, S-H in S (hydrogen sulfide) 380.5
Formed: C-S in O=C1CCC(S)N1 287.9, C-H in CC(C)=O (acetone) 403.2
ΔH = 715.1 - 691.1 = 24.0 kJ/mol

CC(=O)NC1CCC(=O)N1 + [H][H] (hydrogen) → NC1CCC(=O)N1 + CC=O (acetaldehyde)
Broken: N-C in CC(=O)NC1CCC(=O)N1 404.6, H-H in [H][H] (hydrogen) 435.4
Formed: N-H in NC1CCC(=O)N1 426.8, C-H in CC=O (acetaldehyde) 372.9
ΔH = 840.0 - 799.7 = 40.3 kJ/mol